Conformers (computed, isolated molecules, atoms numbered as in the SMILES, hydrogens last, ±0.1 kcal/mol)

C=CC[C@H]1C[N@]1CCO:

conformer	shape	relative energy (kcal/mol)
1	C1-C2-C3-C4 -119°; C2-C3-C4-C5 -148°; C5-N6-C7-C8 -159°; N6-C7-C8-O9 -56°; C7-C8-O9-H22 38°; hydrogen bond O9-H···N6 2.22 Å	0.00
2	C1-C2-C3-C4 111°; C2-C3-C4-C5 -146°; C5-N6-C7-C8 -157°; N6-C7-C8-O9 -58°; C7-C8-O9-H22 49°	0.29
3	C1-C2-C3-C4 -120°; C2-C3-C4-C5 -148°; C5-N6-C7-C8 92°; N6-C7-C8-O9 58°; C7-C8-O9-H22 -42°; hydrogen bond O9-H···N6 2.27 Å	0.38
4	C1-C2-C3-C4 118°; C2-C3-C4-C5 85°; C5-N6-C7-C8 -161°; N6-C7-C8-O9 -58°; C7-C8-O9-H22 42°; hydrogen bond O9-H···N6 2.26 Å	0.70
5	C1-C2-C3-C4 -118°; C2-C3-C4-C5 89°; C5-N6-C7-C8 94°; N6-C7-C8-O9 58°; C7-C8-O9-H22 -43°; hydrogen bond O9-H···N6 2.27 Å	1.06

CO/C=C/C(F)F:

conformer	shape	relative energy (kcal/mol)
1	C1-O2-C3-C4 0°; C3-C4-C5-F6 -121°	0.00
2	C1-O2-C3-C4 -1°; C3-C4-C5-F6 -124°	1.13
3	C1-O2-C3-C4 -175°; C3-C4-C5-F6 -120°	2.53
4	C1-O2-C3-C4 173°; C3-C4-C5-F6 120°	3.22

CO/C=C\C(F)F:

conformer	shape	relative energy (kcal/mol)
1	C1-O2-C3-C4 180°; C3-C4-C5-F6 121°	0.00
2	C1-O2-C3-C4 0°; C3-C4-C5-F6 60°	3.54

CN(C)[C@H]1CO[C@H]2CCCC[C@@H]12:

conformer	shape	relative energy (kcal/mol)
1	C1-N2-C4-C5 58°; O6 on C7 axial; C4 on C12 equatorial	0.00
2	C1-N2-C4-C5 -57°; O6 on C7 axial; C4 on C12 equatorial	4.40
3	C1-N2-C4-C5 56°	4.46